Reaction thermochemistry (computed, isolated molecules, 298.15 K, from a machine-learned potential, ±0.6 kcal/mol)

reaction	type	heat of reaction (kcal/mol)	ΔG (kcal/mol)
NCc1ncc(C=O)cn1 + ClCl ⇌ NC(Cl)c1ncc(C=O)cn1 + Cl	chlorination of a saturated carbon	-33.4	-32.4
NCc1ncc(C=O)cn1 + [H][H] ⇌ NCc1ncc(CO)cn1	hydrogenation of the C=O bond	-15.4	-7.0
CC(C)(C)c1ccc(OO)cc1 + C ⇌ CC(C)C + Cc1ccc(OO)cc1	exchange of groups with methane	3.2	0.2
CC(C)(C)c1ccc(OO)cc1 + O[N+](=O)[O-] ⇌ CC(C)(C)c1ccc(OO)cc1[N+](=O)[O-] + O	nitration of the aromatic ring with nitric acid	-23.5	-21.8
N#Cc1coc(C=O)n1 + C ⇌ C#N + Cc1coc(C=O)n1	exchange of groups with methane	2.0	1.4
N#Cc1coc(C=O)n1 + CN ⇌ CN=Cc1nc(C#N)co1 + O	imine formation with methylamine	-8.9	-7.6
C1CNC2SCCC2C1 + ClCl ⇌ ClC12NCCCC1CCS2 + Cl	chlorination of a saturated carbon	-31.8	-31.5
C1CNC2SCCC2C1 + OO ⇌ O=S1CCC2CCCNC21 + O	oxidation of the sulfur atom with hydrogen peroxide	-49.6	-48.4
CCOP(=O)(OC)OC + C ⇌ CC + COP(=O)(OC)OC	exchange of groups with methane	6.0	5.6
CCOP(=O)(OC)OC + ClCl ⇌ COP(=O)(OC)OC(C)Cl + Cl	chlorination of a saturated carbon	-31.3	-29.8
CSC1CCN(C=O)C1 + OO ⇌ CS(=O)C1CCN(C=O)C1 + O	oxidation of the sulfur atom with hydrogen peroxide	-52.3	-50.8
CSC1CCN(C=O)C1 + OO ⇌ CSC1CCN(C(=O)O)C1 + O	oxidation of the C(=O)-H group with hydrogen peroxide	-83.6	-82.5